Calculated isomers (isolated molecules, 298.15 K):

**C6H10O2 (±0.8 kJ/mol)**

isomer	relative enthalpy (kJ/mol)
O/C=C/C=C\CCO	4
O/C=C\C=C\CCO	3
O/C=C/C=C/CCO	2
O/C=C\C=C/CCO	0

**C12H20N2O4S (±3 kJ/mol)**

isomer	relative enthalpy (kJ/mol)
C#C[C@]1(O)CC[C@H](S(C)(=O)=O)[C@@H](/C=N\O)[C@@H]1N(C)C	484
CC(=O)N[C@H]1CSCC[C@H]([C@H](O)C2([N+](=O)[O-])CC2)C1	376
O=C(C[C@]1(O)CNCOC1)[C@H]1CNC[C@H]2SCO[C@H]21	195
CS[C@]1(NC(C)=O)CC[C@@H](C(=O)[C@H](O)NC(C)=O)C1	0